Bonds broken and formed (calculated, gas phase, 298.15 K, bond dissociation enthalpies in kJ/mol, ±2 kJ/mol):

CC(C)(C)CC=CCO + N (ammonia) -> NCC=CCO + CC(C)C (isobutane): ΔH 49.5 kJ/mol
  broken: C-C in CC(C)(C)CC=CCO 302.7, N-H in N (ammonia) 448.6
  formed: C-N in NCC=CCO 296.9, C-H in CC(C)C (isobutane) 404.9

CC(C)(C)CC=CO + OO (hydrogen peroxide) -> OC=CO + CC(C)(C)CO: ΔH -211.8 kJ/mol
  broken: C-C in CC(C)(C)CC=CO 429.9, O-O in OO (hydrogen peroxide) 209.5
  formed: C-O in OC=CO 454.0, C-O in CC(C)(C)CO 397.2

CC(C)(C)CC=Cc1ccccc1 + OO (hydrogen peroxide) -> O (water) + CC(C)(C)CC=Cc1cccc(O)c1: ΔH -282.3 kJ/mol
  broken: H-C in CC(C)(C)CC=Cc1ccccc1 470.4, O-O in OO (hydrogen peroxide) 209.5
  formed: H-O in O (water) 496.4, C-O in CC(C)(C)CC=Cc1cccc(O)c1 465.8

CC(C)C=CCBr + BrBr (bromine) -> Br (hydrogen bromide) + CC(C)(Br)C=CCBr: ΔH -59.3 kJ/mol
  broken: H-C in CC(C)C=CCBr 342.6, Br-Br in BrBr (bromine) 192.5
  formed: H-Br in Br (hydrogen bromide) 364.7, C-Br in CC(C)(Br)C=CCBr 229.7